## Bond lengths and angles of C=C[C@@H](CC(=O)O)OC/C=C\CC(=O)O (calculated, isolated molecules, atoms numbered as in the SMILES, hydrogens last)

bond     length (Å)
C1=C2    1.332
C2-C3    1.500
C3-C4    1.525
C4-C5    1.520
C5=O6    1.199
C5-O7    1.344
C3-O8    1.435
O8-C9    1.428
C9-C10   1.495
C10=C11  1.334
C11-C12  1.495
C12-C13  1.506
C13=O14  1.202
C13-O15  1.347
C1-H16   1.081
C1-H17   1.083
C2-H18   1.085
C3-H19   1.093
C4-H20   1.092
C4-H21   1.086
O7-H22   0.973
C9-H23   1.090
C9-H24   1.089
C10-H25  1.084
C11-H26  1.083
C12-H27  1.089
C12-H28  1.092
O15-H29  0.966

angle        value (degrees)
C1-C2-C3     122.8
C2-C3-C4     112.2
C2-C3-O8     111.8
C4-C3-O8     105.9
C3-C4-C5     114.9
C4-C5-O6     123.2
C4-C5-O7     115.7
O6-C5-O7     121.1
C3-O8-C9     114.5
O8-C9-C10    111.2
C9-C10-C11   126.8
C10-C11-C12  126.6
C11-C12-C13  111.9
C12-C13-O14  126.0